Computed vibrations (gas phase, harmonic):

**C=C(C)[C@@H](C=O)/C=C\Cl, C7H9ClO**

Frequencies (harmonic, cm-1): 32, 48, 65, 137, 181, 190, 212, 250, 382, 398, 509, 535, 581, 700, 716, 750, 761, 824, 920, 924, 954, 992, 1016, 1053, 1077, 1124, 1219, 1242, 1297, 1305, 1370, 1415, 1418, 1454, 1488, 1502, 1676, 1698, 1778, 2941, 3034, 3054, 3096, 3134, 3145, 3186, 3230, 3236
Zero-point energy: 89.0 kcal/mol
Entropy at 298.15 K (vibrations below 60 cm^-1 counted as 60): 422.8 J/(mol K)
Rotational constants (GHz): 1.776, 0.950, 0.756

**C=C(C)[C@@H](C=O)/C=C\NC(C)=O, C9H13NO2**

Frequencies (harmonic, cm-1): 33, 37, 44, 74, 93, 119, 148, 188, 211, 221, 240, 267, 386, 421, 444, 514, 529, 554, 593, 608, 655, 667, 724, 744, 897, 924, 952, 981, 983, 1006, 1015, 1041, 1058, 1060, 1080, 1090, 1162, 1243, 1258, 1265, 1296, 1363, 1394, 1405, 1412, 1418, 1454, 1480, 1489, 1498, 1500, 1545, 1696, 1705, 1750, 1774, 2961, 3028, 3034, 3057, 3088, 3133, 3136, 3150, 3159, 3212, 3229, 3237, 3571
Zero-point energy: 129.7 kcal/mol
Entropy at 298.15 K (vibrations below 60 cm^-1 counted as 60): 489.7 J/(mol K)
Rotational constants (GHz): 1.948, 0.442, 0.399

**C=C(C)[C@@H](C=O)/C=C/S, C7H10OS**

Frequencies (harmonic, cm-1): 61, 74, 83, 104, 135, 171, 210, 270, 285, 307, 351, 418, 504, 579, 674, 737, 761, 807, 820, 906, 929, 965, 973, 990, 1036, 1051, 1077, 1116, 1245, 1277, 1307, 1313, 1328, 1413, 1419, 1454, 1488, 1502, 1667, 1702, 1780, 2704, 2924, 2989, 3032, 3097, 3135, 3143, 3164, 3174, 3233
Zero-point energy: 94.2 kcal/mol
Entropy at 298.15 K (vibrations below 60 cm^-1 counted as 60): 435.2 J/(mol K)
Rotational constants (GHz): 1.753, 0.818, 0.643

**C=C(C)[C@@H](C=O)/C=C/c1ccc(Cl)cc1, C13H13ClO**

Frequencies (harmonic, cm-1): 23, 38, 44, 57, 64, 83, 150, 186, 197, 208, 269, 284, 295, 350, 398, 413, 417, 470, 479, 515, 560, 641, 682, 711, 719, 742, 788, 830, 839, 853, 880, 918, 921, 964, 982, 992, 996, 1008, 1033, 1052, 1080, 1120, 1123, 1153, 1198, 1233, 1236, 1259, 1298, 1306, 1325, 1337, 1375, 1411, 1417, 1437, 1454, 1488, 1503, 1531, 1614, 1643, 1696, 1707, 1775, 2933, 3033, 3051, 3096, 3133, 3136, 3143, 3178, 3179, 3193, 3212, 3213, 3233
Zero-point energy: 139.4 kcal/mol
Entropy at 298.15 K (vibrations below 60 cm^-1 counted as 60): 525.3 J/(mol K)
Rotational constants (GHz): 1.365, 0.186, 0.177

**C=C(C)[C@@H](C=O)/C=C\c1ccc(Cl)cc1, C13H13ClO**

Frequencies (harmonic, cm-1): 28, 43, 62, 65, 80, 125, 148, 186, 205, 238, 247, 295, 326, 372, 404, 411, 420, 482, 522, 564, 580, 638, 678, 709, 715, 743, 776, 803, 835, 847, 865, 921, 927, 971, 989, 995, 1004, 1006, 1034, 1052, 1077, 1114, 1120, 1127, 1201, 1213, 1246, 1254, 1297, 1306, 1319, 1337, 1405, 1417, 1426, 1448, 1456, 1487, 1502, 1531, 1610, 1643, 1692, 1695, 1778, 2934, 3033, 3057, 3096, 3134, 3140, 3150, 3182, 3184, 3196, 3211, 3213, 3230
Zero-point energy: 139.8 kcal/mol
Entropy at 298.15 K (vibrations below 60 cm^-1 counted as 60): 515.2 J/(mol K)
Rotational constants (GHz): 1.118, 0.238, 0.217

**C=C(C)/C=C\[C@@H](C#N)C=O, C8H9NO**

Frequencies (harmonic, cm-1): 50, 65, 89, 127, 150, 183, 194, 226, 321, 374, 402, 468, 503, 528, 578, 647, 717, 799, 844, 938, 954, 980, 998, 1020, 1035, 1053, 1072, 1095, 1229, 1263, 1277, 1303, 1411, 1416, 1442, 1460, 1489, 1504, 1682, 1689, 1786, 2292, 2963, 3034, 3096, 3099, 3135, 3142, 3149, 3179, 3245
Zero-point energy: 93.9 kcal/mol
Entropy at 298.15 K (vibrations below 60 cm^-1 counted as 60): 431.2 J/(mol K)
Rotational constants (GHz): 1.929, 0.848, 0.671